## Enthalpies of homolysis of CC(=O)C1CCC(=O)C(C(C)=O)C1 (calculated, gas phase, 298.15 K, ±0.6 kcal/mol)

bond: radicals formed, enthalpy of homolysis (kcal/mol)
C-C: [CH3] + CC(=O)C1CC([C]=O)CCC1=O, 84.8
C-C: C[C]=O + CC(=O)C1C[CH]CCC1=O, 82.7
C-C: CC(=O)C1C[CH]C(=O)CC1 + C[C]=O, 75.8
C-C: CC(=O)C1CCC(=O)C([C]=O)C1 + [CH3], 86.8
C-H: [CH2]C(=O)C1CCC(=O)C(C(C)=O)C1 + [H], 95.8
C-H: CC(=O)[C]1CCC(=O)C(C(C)=O)C1 + [H], 90.0
C-H: CC(=O)C1[CH]CC(=O)C(C(C)=O)C1 + [H], 99.6
C-H: CC(=O)C1C[CH]C(=O)C(C(C)=O)C1 + [H], 89.8
C-H: CC(=O)[C]1CC(C(C)=O)CCC1=O + [H], 88.6
C-H: [CH2]C(=O)C1CC(C(C)=O)CCC1=O + [H], 96.1
C-H: CC(=O)C1[CH]C(C(C)=O)C(=O)CC1 + [H], 98.7